Proton affinities of N#CC1CCCC(C(N)=O)O1 (computed, gas phase, 298.15 K, ±0.5 kcal/mol)

ion formed	atom	proton affinity (kcal/mol)
N#CC1CCCC(C(N)=[OH+])O1	O	207.1
[NH+]#CC1CCCC(C(N)=O)O1	N	190.0